Conformers (computed, isolated molecules, atoms numbered as in the SMILES, hydrogens last, machine-learned potential, ±0.004 eV)

**CCOCO[C@H]1COCC[C@]1(O)Br**

{"conformer": "1", "shape": "C1-C2-O3-C4 -180°; C2-O3-C4-O5 174°; O3-C4-O5-C6 -68°; C4-O5-C6-C7 117°; C10-C11-O12-H28 167°; O5 on C6 equatorial; O12 on C11 axial; Br13 on C11 equatorial; hydrogen bond O12-H···O5 2.14 Å", "energy_above_the_lowest_ev": 0.000}
{"conformer": "2", "shape": "C1-C2-O3-C4 -87°; C2-O3-C4-O5 -70°; O3-C4-O5-C6 -80°; C4-O5-C6-C7 -57°; C10-C11-O12-H28 177°; O5 on C6 equatorial; O12 on C11 axial; Br13 on C11 equatorial; hydrogen bond O12-H···O3 1.73 Å", "energy_above_the_lowest_ev": 0.010}
{"conformer": "3", "shape": "C1-C2-O3-C4 -70°; C2-O3-C4-O5 -171°; O3-C4-O5-C6 -68°; C4-O5-C6-C7 115°; C10-C11-O12-H28 166°; O5 on C6 equatorial; O12 on C11 axial; Br13 on C11 equatorial; hydrogen bond O12-H···O5 2.13 Å", "energy_above_the_lowest_ev": 0.064}
{"conformer": "4", "shape": "C1-C2-O3-C4 -178°; C2-O3-C4-O5 71°; O3-C4-O5-C6 66°; C4-O5-C6-C7 93°; C10-C11-O12-H28 161°; hydrogen bond O12-H···O5 2.01 Å", "energy_above_the_lowest_ev": 0.194}
{"conformer": "5", "shape": "C1-C2-O3-C4 173°; C2-O3-C4-O5 -164°; O3-C4-O5-C6 88°; C4-O5-C6-C7 167°; C10-C11-O12-H28 176°; hydrogen bond O12-H···O3 1.80 Å", "energy_above_the_lowest_ev": 0.202}

**CN(C)CC(C)(C)[C@H]1C[C@H](/C=N/c2ccsc2)C[C@H](N)CS1**

{"conformer": "1", "shape": "C1-N2-C4-C5 91°; N2-C4-C5-C6 174°; C4-C5-C8-C9 47°; C9-C10-C11-N12 106°; C11-N12-C13-C14 27°", "energy_above_the_lowest_ev": 0.000}
{"conformer": "2", "shape": "C1-N2-C4-C5 106°; N2-C4-C5-C6 -174°; C4-C5-C8-C9 -66°; C9-C10-C11-N12 -11°; C11-N12-C13-C14 11°", "energy_above_the_lowest_ev": 0.039}
{"conformer": "3", "shape": "C1-N2-C4-C5 -150°; N2-C4-C5-C6 162°; C4-C5-C8-C9 -76°; C9-C10-C11-N12 -5°; C11-N12-C13-C14 -138°", "energy_above_the_lowest_ev": 0.056}
{"conformer": "4", "shape": "C1-N2-C4-C5 92°; N2-C4-C5-C6 -175°; C4-C5-C8-C9 -67°; C9-C10-C11-N12 -126°; C11-N12-C13-C14 -138°", "energy_above_the_lowest_ev": 0.058}
{"conformer": "5", "shape": "C1-N2-C4-C5 -113°; N2-C4-C5-C6 61°; C4-C5-C8-C9 168°; C9-C10-C11-N12 -123°; C11-N12-C13-C14 -134°", "energy_above_the_lowest_ev": 0.099}

**CN1CC[C@](O)([C@@](C)(CCCOC(F)(F)F)COC(F)(F)F)C1**

{"conformer": "1", "shape": "C4-C5-O6-H31 65°; C4-C5-C7-C8 179°; C5-C7-C9-C10 169°; C7-C9-C10-C11 174°; C9-C10-C11-O12 64°; hydrogen bond O6-H···N2 2.26 Å", "energy_above_the_lowest_ev": 0.000}
{"conformer": "2", "shape": "C4-C5-O6-H31 67°; C4-C5-C7-C8 -46°; C5-C7-C9-C10 -53°; C7-C9-C10-C11 -170°; C9-C10-C11-O12 -63°; hydrogen bond O6-H···N2 2.29 Å", "energy_above_the_lowest_ev": 0.047}
{"conformer": "3", "shape": "C4-C5-O6-H31 69°; C4-C5-C7-C8 -72°; C5-C7-C9-C10 61°; C7-C9-C10-C11 -178°; C9-C10-C11-O12 -170°; hydrogen bond O6-H···N2 2.19 Å", "energy_above_the_lowest_ev": 0.093}
{"conformer": "4", "shape": "C4-C5-O6-H31 65°; C4-C5-C7-C8 -70°; C5-C7-C9-C10 48°; C7-C9-C10-C11 65°; C9-C10-C11-O12 161°; hydrogen bond O6-H···N2 2.24 Å", "energy_above_the_lowest_ev": 0.104}
{"conformer": "5", "shape": "C4-C5-O6-H31 67°; C4-C5-C7-C8 -67°; C5-C7-C9-C10 172°; C7-C9-C10-C11 -101°; C9-C10-C11-O12 -56°; hydrogen bond O6-H···N2 2.26 Å", "energy_above_the_lowest_ev": 0.163}

**C=C[C@H](SC#N)C(C)C**

{"conformer": "1", "shape": "C1-C2-C3-S4 -111°; C2-C3-S4-C5 -68°; C2-C3-C7-C8 -58°", "energy_above_the_lowest_ev": 0.000}
{"conformer": "2", "shape": "C1-C2-C3-S4 -111°; C2-C3-S4-C5 65°; C2-C3-C7-C8 -66°", "energy_above_the_lowest_ev": 0.005}
{"conformer": "3", "shape": "C1-C2-C3-S4 -116°; C2-C3-S4-C5 -180°; C2-C3-C7-C8 -70°", "energy_above_the_lowest_ev": 0.013}
{"conformer": "4", "shape": "C1-C2-C3-S4 -110°; C2-C3-S4-C5 67°; C2-C3-C7-C8 -169°", "energy_above_the_lowest_ev": 0.024}
{"conformer": "5", "shape": "C1-C2-C3-S4 103°; C2-C3-S4-C5 -68°; C2-C3-C7-C8 175°", "energy_above_the_lowest_ev": 0.042}

**CC[C@H]1CNC[C@H]2CCS[C@@]12NC**

{"conformer": "1", "shape": "C1-C2-C3-C4 67°; S10-C11-N12-C13 -160°; C2 on C3 equatorial; C8 on C7 equatorial; S10 on C11 axial; N12 on C11 equatorial", "energy_above_the_lowest_ev": 0.000}
{"conformer": "2", "shape": "C1-C2-C3-C4 71°; S10-C11-N12-C13 -159°; C2 on C3 equatorial; C8 on C7 equatorial; S10 on C11 axial; N12 on C11 equatorial", "energy_above_the_lowest_ev": 0.029}
{"conformer": "3", "shape": "C1-C2-C3-C4 72°; S10-C11-N12-C13 -51°; C2 on C3 equatorial; C8 on C7 equatorial; S10 on C11 axial; N12 on C11 equatorial", "energy_above_the_lowest_ev": 0.031}
{"conformer": "4", "shape": "C1-C2-C3-C4 82°; S10-C11-N12-C13 59°; C2 on C3 axial; C8 on C7 axial; S10 on C11 equatorial; N12 on C11 axial", "energy_above_the_lowest_ev": 0.060}
{"conformer": "5", "shape": "C1-C2-C3-C4 135°; S10-C11-N12-C13 -162°; C2 on C3 equatorial; C8 on C7 equatorial; S10 on C11 axial; N12 on C11 equatorial", "energy_above_the_lowest_ev": 0.064}

**CC[C@H]1CNC[C@@H]2CCS[C@]12NC**

{"conformer": "1", "shape": "C1-C2-C3-C4 74°; S10-C11-N12-C13 60°; C2 on C3 equatorial; C8 on C7 axial; S10 on C11 equatorial; N12 on C11 axial", "energy_above_the_lowest_ev": 0.000}
{"conformer": "2", "shape": "C1-C2-C3-C4 63°; S10-C11-N12-C13 -60°; C2 on C3 axial; C8 on C7 equatorial; S10 on C11 axial; N12 on C11 equatorial", "energy_above_the_lowest_ev": 0.036}
{"conformer": "3", "shape": "C1-C2-C3-C4 178°; S10-C11-N12-C13 59°; C2 on C3 equatorial; C8 on C7 axial; S10 on C11 equatorial; N12 on C11 axial", "energy_above_the_lowest_ev": 0.074}
{"conformer": "4", "shape": "C1-C2-C3-C4 -35°; S10-C11-N12-C13 60°; C2 on C3 equatorial; C8 on C7 axial; S10 on C11 equatorial; N12 on C11 axial", "energy_above_the_lowest_ev": 0.128}
{"conformer": "5", "shape": "C1-C2-C3-C4 145°; S10-C11-N12-C13 -51°; C2 on C3 axial; C8 on C7 equatorial; S10 on C11 axial; N12 on C11 equatorial", "energy_above_the_lowest_ev": 0.141}